Computed geometry of CN(C)[C@H](N)C(=O)c1cccs1, C8H12N2OS (gas phase, Å, at the energy minimum)

24
C8H12N2OS
C 0.549 -0.615 -3.432
C -1.276 -0.039 -0.021
H 0.247 -1.730 1.139
O -2.392 -0.407 0.293
H 1.570 1.364 2.680
H -2.541 -1.054 -2.261
H 0.638 -0.983 2.700
H 1.330 -0.642 -4.175
C 0.926 -1.044 1.646
C -1.491 -0.840 -2.385
N -1.099 0.954 2.215
H -1.176 -1.355 -4.509
H -1.286 1.919 2.440
C -0.761 -0.990 -3.584
C 1.830 1.173 1.632
C -0.725 -0.359 -1.347
H -1.984 0.462 2.188
S 0.905 -0.099 -1.845
H 2.832 0.748 1.595
C -0.439 0.819 0.934
H 1.838 2.119 1.091
H -0.330 1.792 0.444
N 0.901 0.257 0.992
H 1.933 -1.451 1.572

Rotational constants (GHz): 1.436, 0.636, 0.492